**Conformers of FC/N=C\[SiH3] (calculated, isolated molecules, atoms numbered as in the SMILES, hydrogens last, ±0.4 kJ/mol)**

conformer: shape; relative energy (kJ/mol)
- 1: F1-C2-N3-C4 1°; 0.00
- 2: F1-C2-N3-C4 -179°; 19.32